A relaxed molecule: calculated positions (bohr); atoms in no particular order

atom x y z
H1 4.758 -3.087 7.315
H2 1.316 -5.139 5.136
H3 -0.955 3.316 1.904
C4 -1.050 -3.024 2.614
H5 2.350 2.886 5.163
C6 -1.558 1.152 -3.903
O7 -2.669 -0.852 -2.816
C8 2.079 -1.158 5.358
H9 1.000 -1.103 -5.985
C10 1.666 4.113 -8.998
C11 -0.472 1.467 2.626
H12 -1.875 -0.576 -7.509
C13 -0.407 0.347 -6.399
O14 -1.493 3.238 -3.014
C15 0.724 2.420 -7.807
H16 5.138 0.032 7.342
C17 -3.706 -0.414 -0.316
H18 -5.138 -1.871 -0.121
C19 1.401 1.222 4.443
H20 -4.586 1.441 -0.289
H21 -2.004 -4.690 1.912
N22 3.887 -1.398 7.262
H23 2.492 5.619 -10.032
C24 0.825 -3.284 4.427
C25 -1.724 -0.653 1.684

Bonds of each atom but hydrogen, with their lengths:
C4: H21 2.044, C24 2.621, C25 2.635
C6: O7 2.536, C13 2.864, O14 2.268
O7: C6 2.536, C17 2.742
C8: C19 2.638, N22 2.637, C24 2.638
C10: C15 2.274, H23 2.005
C11: H3 2.043, C19 2.621, C25 2.636
C13: C6 2.864, H9 2.062, H12 2.059, C15 2.749
O14: C6 2.268
C15: C10 2.274, C13 2.749
C17: O7 2.742, H18 2.052, H20 2.053, C25 2.826
C19: H5 2.046, C8 2.638, C11 2.621
N22: H1 1.901, C8 2.637, H16 1.902
C24: H2 2.046, C4 2.621, C8 2.638
C25: C4 2.635, C11 2.636, C17 2.826

Double bond: C6=O14
Triple bond: C10#C15
Aromatic bonds: C4:C24, C4:C25, C8:C19, C8:C24, C11:C19, C11:C25

SMILES: C#CCC(=O)OCc1ccc(N)cc1

Atoms in the order of the SMILES: C10, C15, C13, C6, O14, O7, C17, C25, C4, C24, C8, N22, C19, C11